Conformers (computed, isolated molecules, atoms numbered as in the SMILES, hydrogens last, ±0.4 kJ/mol):

COC(=O)[C@@H]1CC[C@@H]2[C@@H](C1)C[C@H]1OCC[C@]21C

| conformer | shape | ΔE (kJ/mol) |
| --- | --- | --- |
| 1 | C1-O2-C3-O4 1°; O2-C3-C5-C6 -157°; C3 on C5 equatorial; C16 on C8 equatorial; C11 on C9 equatorial | 0.0 |
| 2 | C1-O2-C3-O4 -1°; O2-C3-C5-C6 -76°; C3 on C5 equatorial; C16 on C8 equatorial; C11 on C9 equatorial | 0.3 |
| 3 | C1-O2-C3-O4 0°; O2-C3-C5-C6 67°; C3 on C5 equatorial; C16 on C8 equatorial; C11 on C9 equatorial | 2.9 |
| 4 | C1-O2-C3-O4 0°; O2-C3-C5-C6 -6°; C3 on C5 equatorial; C16 on C8 equatorial; C11 on C9 equatorial | 4.9 |

COC(=O)[C@@H]1CC[C@@H]2[C@H](C1)C[C@@H]1OCC[C@]12C

| conformer | shape | ΔE (kJ/mol) |
| --- | --- | --- |
| 1 | C1-O2-C3-O4 1°; O2-C3-C5-C6 -153° | 0.0 |
| 2 | C1-O2-C3-O4 -1°; O2-C3-C5-C6 -66° | 0.3 |
| 3 | C1-O2-C3-O4 0°; O2-C3-C5-C6 -49° | 3.7 |
| 4 | C1-O2-C3-O4 1°; O2-C3-C5-C6 76° | 5.0 |

Fc1cnccc1Cc1ccccc1

| conformer | shape | ΔE (kJ/mol) |
| --- | --- | --- |
| 1 | C6-C7-C8-C9 -96°; C7-C8-C9-C10 80° | 0.0 |
| 2 | C6-C7-C8-C9 104°; C7-C8-C9-C10 -67° | 0.2 |

CN(C)CC(=O)N(C)CO

| conformer | shape | ΔE (kJ/mol) |
| --- | --- | --- |
| 1 | C1-N2-C4-C5 172°; N2-C4-C5-O6 112°; C4-C5-N7-C8 170°; C5-N7-C9-O10 82°; N7-C9-O10-H24 -71°; hydrogen bond O10-H···N2 1.96 Å | 0.0 |
| 2 | C1-N2-C4-C5 176°; N2-C4-C5-O6 122°; C4-C5-N7-C8 -18°; C5-N7-C9-O10 67°; N7-C9-O10-H24 -69°; hydrogen bond O10-H···O6 2.24 Å | 11.5 |
| 3 | C1-N2-C4-C5 61°; N2-C4-C5-O6 -112°; C4-C5-N7-C8 -9°; C5-N7-C9-O10 65°; N7-C9-O10-H24 -69°; hydrogen bond O10-H···O6 2.19 Å | 13.9 |
| 4 | C1-N2-C4-C5 -174°; N2-C4-C5-O6 -110°; C4-C5-N7-C8 -11°; C5-N7-C9-O10 67°; N7-C9-O10-H24 -69°; hydrogen bond O10-H···O6 2.23 Å | 13.9 |
| 5 | C1-N2-C4-C5 -67°; N2-C4-C5-O6 6°; C4-C5-N7-C8 -20°; C5-N7-C9-O10 69°; N7-C9-O10-H24 -71° | 19.6 |

C=C(/C=C/O)c1ccc(C)cc1

| conformer | shape | ΔE (kJ/mol) |
| --- | --- | --- |
| 1 | C1-C2-C3-C4 -180°; C3-C4-O5-H17 0°; C1-C2-C6-C7 90° | 0.0 |
| 2 | C1-C2-C3-C4 41°; C3-C4-O5-H17 4°; C1-C2-C6-C7 -147° | 2.1 |
| 3 | C1-C2-C3-C4 42°; C3-C4-O5-H17 4°; C1-C2-C6-C7 -146° | 2.1 |
| 4 | C1-C2-C3-C4 -180°; C3-C4-O5-H17 180°; C1-C2-C6-C7 90° | 3.3 |
| 5 | C1-C2-C3-C4 -42°; C3-C4-O5-H17 173°; C1-C2-C6-C7 -32° | 6.5 |

C=C(/C=C\O)c1ccc(C)cc1

| conformer | shape | ΔE (kJ/mol) |
| --- | --- | --- |
| 1 | C1-C2-C3-C4 46°; C3-C4-O5-H17 2°; C1-C2-C6-C7 32° | 0.0 |
| 2 | C1-C2-C3-C4 45°; C3-C4-O5-H17 2°; C1-C2-C6-C7 -147° | 0.0 |
| 3 | C1-C2-C3-C4 -179°; C3-C4-O5-H17 0°; C1-C2-C6-C7 89° | 1.7 |
| 4 | C1-C2-C3-C4 179°; C3-C4-O5-H17 180°; C1-C2-C6-C7 91° | 21.9 |